Reaction enthalpies from bond strengths (computed, isolated molecules, 298.15 K, bond dissociation enthalpies in kJ/mol, machine-learned potential, ±2 kJ/mol):

c1coc(C2=NNCC2)c1 + chlorine (ClCl) → 2-chlorofuran (Clc1ccco1) + ClC1=NNCC1; broken C-C in c1coc(C2=NNCC2)c1 537.1, Cl-Cl in chlorine (ClCl) 242.0; formed C-Cl in 2-chlorofuran (Clc1ccco1) 423.1, C-Cl in ClC1=NNCC1 402.3; ΔH 779.1 - 825.4 = -46.3 kJ/mol

C=Cn1cccc1 + chlorine (ClCl) → C=Cn1ccc(Cl)c1 + hydrogen chloride (Cl); broken C-H in C=Cn1cccc1 499.0, Cl-Cl in chlorine (ClCl) 242.0; formed C-Cl in C=Cn1ccc(Cl)c1 424.1, H-Cl in hydrogen chloride (Cl) 431.1; ΔH 741.0 - 855.2 = -114.2 kJ/mol

CC(=O)Cn1cccc1 + hydrogen ([H][H]) → Cn1cccc1 + acetaldehyde (CC=O); broken C-C in CC(=O)Cn1cccc1 316.2, H-H in hydrogen ([H][H]) 435.4; formed C-H in Cn1cccc1 390.1, C-H in acetaldehyde (CC=O) 372.9; ΔH 751.6 - 763.0 = -11.4 kJ/mol